Computed geometry (gas phase, Å, at the energy minimum)

25
C11H12OS
C -2.535 -0.099 0.388
S 1.891 -0.668 0.405
H 4.291 -1.082 0.514
H -0.021 1.755 -1.620
C 3.743 0.508 -0.903
C -0.022 0.950 -0.876
C 2.520 1.106 -1.318
H -1.951 -2.510 2.541
C -0.604 1.487 0.402
H -0.933 -1.073 2.302
H -0.432 -0.660 -2.327
O -2.789 -1.117 1.357
H 2.448 1.900 -2.047
C 3.551 -0.469 0.029
H -2.452 -1.509 -1.299
C -0.818 -0.201 -1.425
C -1.716 1.017 0.964
H 4.715 0.791 -1.277
C 1.426 0.573 -0.696
H -3.535 0.276 0.159
H -1.091 -2.271 1.004
C -1.621 -1.770 1.818
C -1.931 -0.667 -0.860
H -0.057 2.295 0.872
H -2.077 1.439 1.894
SMILES: CO[C@H]1C=C[C@@H](c2cccs2)C=C1

25
C11H12OS
H 1.939 1.026 0.409
H 2.370 -1.945 -1.822
C -0.637 -1.820 -0.336
H 2.557 -1.262 0.903
H -2.053 4.680 1.115
C -0.978 -0.563 -0.617
H 0.783 -2.478 -2.412
C -0.082 0.618 -0.373
C -1.723 3.656 1.189
C -1.085 2.942 0.136
C -0.762 1.658 0.478
H -2.316 3.175 3.251
O 1.329 -3.216 -0.543
C 0.684 -2.216 0.250
H 0.512 -2.731 1.198
H 0.101 1.112 -1.335
S -1.241 1.317 2.096
H 2.134 -3.628 -2.339
C 1.667 -2.781 -1.846
C 1.582 -1.040 0.487
H -1.328 -2.630 -0.537
H -1.954 -0.344 -1.033
C 1.245 0.219 0.206
C -1.871 2.895 2.312
H -0.870 3.357 -0.838
SMILES: CO[C@H]1C=C[C@H](c2cccs2)C=C1

24
C9H11F3O
H 1.184 0.235 4.450
C -0.461 -0.909 -1.931
H -0.752 -0.188 1.480
H 0.188 0.595 -3.295
F -2.356 0.710 -3.274
H -1.062 -1.486 -2.621
C 0.870 -0.768 0.179
C 0.705 1.222 -1.323
F -2.195 1.302 -1.210
H 0.183 -1.196 4.121
C 1.195 0.635 -0.233
H 1.858 1.186 0.420
C 0.168 -0.782 1.534
H -0.444 0.429 3.764
C 0.454 -0.195 3.771
H -0.174 -2.529 -0.651
C 0.035 -1.481 -0.837
H 1.807 -1.318 0.321
F -1.357 2.546 -2.755
C -1.541 1.276 -2.373
C -0.221 0.531 -2.281
O 1.048 -0.247 2.495
H 0.973 2.243 -1.556
H -0.106 -1.811 1.803
SMILES: COC[C@H]1C=C[C@@H](C(F)(F)F)C=C1

24
C9H11F3O
C 0.896 -0.045 0.661
C -0.800 -0.772 -1.008
H -1.777 -1.176 -1.247
H -0.530 -1.590 0.932
C 1.729 0.288 -0.323
F 2.189 -0.824 -3.787
H 1.193 0.111 1.689
C 0.022 -0.442 -2.002
H -1.468 1.284 0.739
H 1.472 1.094 -2.280
C 2.438 -0.730 -2.473
H -2.532 -0.128 0.898
F 2.487 -1.972 -1.990
H -1.969 1.007 4.255
H -3.235 0.772 3.030
F 3.662 -0.202 -2.343
H -0.286 -0.585 -3.029
C -1.529 0.257 1.123
H -2.085 2.119 2.873
C 1.393 0.125 -1.777
C -2.198 1.080 3.196
O -1.300 0.237 2.512
C -0.474 -0.610 0.444
H 2.701 0.703 -0.092
SMILES: COC[C@H]1C=C[C@H](C(F)(F)F)C=C1

24
C9H14O
H 1.089 0.404 2.303
C -1.245 -1.460 -0.208
H 1.879 -1.104 0.426
H 2.163 1.352 0.227
H -3.816 -0.655 0.291
H 3.253 1.117 -3.161
H 0.361 -1.527 -1.552
H -1.164 -0.061 2.964
H 3.281 2.155 -1.719
H -2.188 -1.942 1.626
C 1.507 0.777 -0.440
C 0.426 -0.101 1.610
C 0.011 -1.208 -0.579
H 0.659 1.418 -0.716
C 2.661 1.492 -2.332
H 1.816 2.068 -2.722
C -3.061 -0.145 0.890
H -3.511 0.132 1.843
H -1.903 -1.987 -0.890
H -2.769 0.767 0.370
C -0.829 -0.360 1.977
O 2.219 0.381 -1.589
C -1.838 -1.043 1.105
C 0.998 -0.470 0.274
SMILES: COC[C@H]1C=C[C@@H](C)C=C1

23
C9H12O2
C -1.046 1.188 1.335
C -0.777 -2.952 -1.943
C -1.272 0.634 0.143
O -1.030 -1.592 -1.674
H 1.074 -0.226 2.390
O 1.162 1.095 3.910
C 0.122 -0.933 -1.206
C 0.893 0.796 2.775
H -0.651 0.911 -1.866
H 0.487 -1.405 -0.285
H 0.170 2.705 2.251
C -0.232 0.525 -0.931
H -2.248 0.229 -0.086
H 2.154 2.405 0.764
H 0.923 -0.989 -1.956
C 1.006 1.301 -0.598
H -0.451 -3.478 -1.040
H -1.704 -3.391 -2.299
C 1.236 1.856 0.592
H 1.742 1.413 -1.386
C 0.287 1.742 1.750
H -1.840 1.230 2.070
H -0.006 -3.064 -2.711
SMILES: COC[C@H]1C=C[C@@H](C=O)C=C1